## Reaction enthalpies from bond strengths (calculated, isolated molecules, 298.15 K, bond dissociation enthalpies in kJ/mol, from a machine-learned potential, ±2 kJ/mol)

NC(=O)C(O)C(=O)OCF + [H][H] -> O=C(CO)OCF + NC=O: ΔH -10 kJ/mol
  broken: C-C in NC(=O)C(O)C(=O)OCF 300, H-H in [H][H] 435
  formed: C-H in O=C(CO)OCF 352, C-H in NC=O 393